**Enthalpies of homolysis, calculated (gas phase, 298.15 K, some bonds left out, ±0.4 kcal/mol)**

**CS(=O)(=O)C=O**

bond: radicals formed | enthalpy of homolysis (kcal/mol)
C-S: C[S](=O)=O + formyl radical ([CH]=O) | 56.1
C-S: methyl radical ([CH3]) + O=C[S](=O)=O | 71.2
C-H: [CH2]S(=O)(=O)C=O + hydrogen atom ([H]) | 105.1

**[SiH3]C=CCl**

Si-H: [SiH2]C=CCl + hydrogen atom ([H]) | 90.5
C-Cl: [CH]=C[SiH3] + chlorine atom ([Cl]) | 93.2
C-Si: [SiH3] + [CH]=CCl | 99.2
C-H: [SiH3][C]=CCl + hydrogen atom ([H]) | 104.9
C-H: [SiH3]C=[C]Cl + hydrogen atom ([H]) | 107.0

**CN(C)CCl**

C-Cl: [CH2]N(C)C + chlorine atom ([Cl]) | 81.9
C-N: C[N]C + [CH2]Cl | 83.8
C-N: methyl radical ([CH3]) + C[N]CCl | 84.0
C-H: [CH2]N(C)CCl + hydrogen atom ([H]) | 94.6
C-H: CN(C)[CH]Cl + hydrogen atom ([H]) | 96.9

**C=CC(=O)CC1CC1**

C-C: C=C[C]=O + [CH2]C1CC1 | 80.4
C-H: C=CC(=O)[CH]C1CC1 + hydrogen atom ([H]) | 87.0
C-C: [CH2]C(=O)C=C + [CH]1CC1 | 92.7
C-C: vinyl radical ([CH]=C) + O=[C]CC1CC1 | 94.9
C-H: C=CC(=O)C[C]1CC1 + hydrogen atom ([H]) | 106.3
C-H: C=[C]C(=O)CC1CC1 + hydrogen atom ([H]) | 108.3
C-H: C=CC(=O)CC1[CH]C1 + hydrogen atom ([H]) | 108.7
C-H: [CH]=CC(=O)CC1CC1 + hydrogen atom ([H]) | 110.3

**2-methylthiothiophene (CSc1cccs1)**

C-S: methyl radical ([CH3]) + [S]c1cccs1 | 61.8
C-S: C[S] + [c]1cccs1 | 90.9
C-H: [CH2]Sc1cccs1 + hydrogen atom ([H]) | 94.6
C-H: CSc1c[c]cs1 + hydrogen atom ([H]) | 115.1
C-H: CSc1[c]ccs1 + hydrogen atom ([H]) | 116.1
C-H: CSc1cc[c]s1 + hydrogen atom ([H]) | 116.6

**CNc1ncncn1**

C-N: methyl radical ([CH3]) + [NH]c1ncncn1 | 92.0
C-H: [CH2]Nc1ncncn1 + hydrogen atom ([H]) | 92.9
N-H: C[N]c1ncncn1 + hydrogen atom ([H]) | 106.0
C-H: CNc1n[c]ncn1 + hydrogen atom ([H]) | 107.4
C-N: C[NH] + [c]1ncncn1 | 111.5

**C=CCC(C)N(C)C**

C-C: allyl radical ([CH2]C=C) + C[CH]N(C)C | 65.6
C-N: C=CCC(C)[N]C + methyl radical ([CH3]) | 76.3
C-N: C=CC[CH]C + C[N]C | 77.3
C-C: C=CC[CH]N(C)C + methyl radical ([CH3]) | 80.5
C-H: C=C[CH]C(C)N(C)C + hydrogen atom ([H]) | 84.7
C-H: [CH2]N(C)C(C)CC=C + hydrogen atom ([H]) | 91.1
C-H: C=CC[C](C)N(C)C + hydrogen atom ([H]) | 91.5
C-C: vinyl radical ([CH]=C) + [CH2]C(C)N(C)C | 100.0
C-H: [CH2]C(CC=C)N(C)C + hydrogen atom ([H]) | 101.6
C-H: C=[C]CC(C)N(C)C + hydrogen atom ([H]) | 107.7
C-H: [CH]=CCC(C)N(C)C + hydrogen atom ([H]) | 110.7

**CC#CC1CCN1**

C-H: CC#C[C]1CCN1 + hydrogen atom ([H]) | 83.1
C-H: [CH2]C#CC1CCN1 + hydrogen atom ([H]) | 90.6
C-H: CC#CC1C[CH]N1 + hydrogen atom ([H]) | 94.4
N-H: CC#CC1CC[N]1 + hydrogen atom ([H]) | 95.2
C-H: CC#CC1[CH]CN1 + hydrogen atom ([H]) | 102.5
C-C: [C]#CC + [CH]1CCN1 | 120.2
C-C: methyl radical ([CH3]) + [C]#CC1CCN1 | 124.6